# Computed reaction enthalpies from bond strengths (isolated molecules, 298.15 K, bond dissociation enthalpies in kJ/mol, machine-learned potential, ±2 kJ/mol)

CN(C)c1ccc2ccc(F)cc2n1 + N -> Nc1ccc2ccc(F)cc2n1 + CNC
Broken: C-N in CN(C)c1ccc2ccc(F)cc2n1 404, N-H in N 449
Formed: C-N in Nc1ccc2ccc(F)cc2n1 442, N-H in CNC 393
ΔH = 853 - 835 = 18 kJ/mol

C1Cc2[nH]nnc2S1 + ClCl -> Cl + ClC1Cc2[nH]nnc2S1
Broken: H-C in C1Cc2[nH]nnc2S1 379, Cl-Cl in ClCl 242
Formed: H-Cl in Cl 431, C-Cl in ClC1Cc2[nH]nnc2S1 307
ΔH = 621 - 738 = -117 kJ/mol

Cc1ccc(CC(=O)SCCN)cc1 + [H][H] -> NCCS + Cc1ccc(CC=O)cc1
Broken: S-C in Cc1ccc(CC(=O)SCCN)cc1 320, H-H in [H][H] 435
Formed: S-H in NCCS 364, C-H in Cc1ccc(CC=O)cc1 374
ΔH = 755 - 738 = 17 kJ/mol